Enthalpies of homolysis of c1ccc2c(c1)ccc1c(OC3CCCCC3)cccc12, computed (gas phase, 298.15 K, ±0.7 kcal/mol)

{"bond": "C-H", "radicals_formed": "[c]1cc2ccccc2c2cccc(OC3CCCCC3)c12 + [H]", "enthalpy_of_homolysis_kcal_per_mol": 113.4}
{"bond": "C-H", "radicals_formed": "[c]1cccc2c1ccc1c(OC3CCCCC3)cccc12 + [H]", "enthalpy_of_homolysis_kcal_per_mol": 113.0}
{"bond": "C-H", "radicals_formed": "[c]1cc2c(OC3CCCCC3)cccc2c2ccccc12 + [H]", "enthalpy_of_homolysis_kcal_per_mol": 112.9}
{"bond": "C-H", "radicals_formed": "[c]1ccc2c(c1)ccc1c(OC3CCCCC3)cccc12 + [H]", "enthalpy_of_homolysis_kcal_per_mol": 112.8}
{"bond": "C-H", "radicals_formed": "[c]1ccc2ccc3c(OC4CCCCC4)cccc3c2c1 + [H]", "enthalpy_of_homolysis_kcal_per_mol": 112.6}
{"bond": "C-H", "radicals_formed": "[c]1cc(OC2CCCCC2)c2ccc3ccccc3c2c1 + [H]", "enthalpy_of_homolysis_kcal_per_mol": 112.3}
{"bond": "C-H", "radicals_formed": "[c]1ccc(OC2CCCCC2)c2ccc3ccccc3c12 + [H]", "enthalpy_of_homolysis_kcal_per_mol": 112.2}
{"bond": "C-H", "radicals_formed": "[c]1ccc2c(ccc3ccccc32)c1OC1CCCCC1 + [H]", "enthalpy_of_homolysis_kcal_per_mol": 112.2}
{"bond": "C-H", "radicals_formed": "[c]1cccc2ccc3c(OC4CCCCC4)cccc3c12 + [H]", "enthalpy_of_homolysis_kcal_per_mol": 111.3}
{"bond": "C-O", "radicals_formed": "[c]1cccc2c1ccc1ccccc12 + [O]C1CCCCC1", "enthalpy_of_homolysis_kcal_per_mol": 102.6}
{"bond": "C-H", "radicals_formed": "[CH]1CCCCC1Oc1cccc2c1ccc1ccccc12 + [H]", "enthalpy_of_homolysis_kcal_per_mol": 99.4}
{"bond": "C-H", "radicals_formed": "[CH]1CCC(Oc2cccc3c2ccc2ccccc23)CC1 + [H]", "enthalpy_of_homolysis_kcal_per_mol": 99.0}
{"bond": "C-H", "radicals_formed": "[CH]1CCCC(Oc2cccc3c2ccc2ccccc23)C1 + [H]", "enthalpy_of_homolysis_kcal_per_mol": 98.8}
{"bond": "C-H", "radicals_formed": "c1ccc2c(c1)ccc1c(O[C]3CCCCC3)cccc12 + [H]", "enthalpy_of_homolysis_kcal_per_mol": 95.9}
{"bond": "C-O", "radicals_formed": "[O]c1cccc2c1ccc1ccccc12 + [CH]1CCCCC1", "enthalpy_of_homolysis_kcal_per_mol": 63.9}